Bond dissociation enthalpy by substituent, calculated (gas phase, 298.15 K, ±0.5 kcal/mol)

substituent     molecule                 product                          bond dissociation enthalpy (kcal/mol)
2-hydroxyethyl  O=Cc1cccc(CCCO)c1        O=Cc1[c]ccc(CCCO)c1 + [H]        113.6
2-oxopropyl     CC(=O)CCc1cccc(C=O)c1    CC(=O)CCc1cc[c]c(C=O)c1 + [H]    113.5
isopropyl       CC(C)Cc1cccc(C=O)c1      CC(C)Cc1cc[c]c(C=O)c1 + [H]      113.6
chloromethyl    O=Cc1cccc(CCCl)c1        O=Cc1[c]ccc(CCCl)c1 + [H]        113.6
allyl           C=CCCc1cccc(C=O)c1       C=CCCc1cc[c]c(C=O)c1 + [H]       113.6
cyanomethyl     N#CCCc1cccc(C=O)c1       N#CCCc1cc[c]c(C=O)c1 + [H]       113.7
methoxymethyl   COCCc1cccc(C=O)c1        COCCc1cc[c]c(C=O)c1 + [H]        113.5
hydroxymethyl   O=Cc1cccc(CCO)c1         O=Cc1[c]ccc(CCO)c1 + [H]         113.7
H               Cc1cccc(C=O)c1           Cc1cc[c]c(C=O)c1 + [H]           113.5
aminomethyl     NCCc1cccc(C=O)c1         NCCc1cc[c]c(C=O)c1 + [H]         113.6
benzyl          O=Cc1cccc(CCc2ccccc2)c1  O=Cc1[c]ccc(CCc2ccccc2)c1 + [H]  113.7
carboxymethyl   O=Cc1cccc(CCC(=O)O)c1    O=Cc1[c]ccc(CCC(=O)O)c1 + [H]    113.6

substituent     molecule                       product                                 bond dissociation enthalpy (kcal/mol)
acetoxy         CC(=O)OCNC(=O)C(N)c1ccccc1     CC(=O)O[CH]NC(=O)C(N)c1ccccc1 + [H]     99.2
isopropyl       CC(C)CNC(=O)C(N)c1ccccc1       CC(C)[CH]NC(=O)C(N)c1ccccc1 + [H]       94.0
carboxy         NC(C(=O)NCC(=O)O)c1ccccc1      NC(C(=O)N[CH]C(=O)O)c1ccccc1 + [H]      83.3
ethyl           CCCNC(=O)C(N)c1ccccc1          CC[CH]NC(=O)C(N)c1ccccc1 + [H]          94.1
bromo           NC(C(=O)NCBr)c1ccccc1          NC(C(=O)N[CH]Br)c1ccccc1 + [H]          95.7
acetamido       CC(=O)NCNC(=O)C(N)c1ccccc1     CC(=O)N[CH]NC(=O)C(N)c1ccccc1 + [H]     91.1
hydroxymethyl   NC(C(=O)NCCO)c1ccccc1          NC(C(=O)N[CH]CO)c1ccccc1 + [H]          96.0
cyclopropyl     NC(C(=O)NCC1CC1)c1ccccc1       NC(C(=O)N[CH]C1CC1)c1ccccc1 + [H]       92.3
methylsulfonyl  CS(=O)(=O)CNC(=O)C(N)c1ccccc1  CS(=O)(=O)[CH]NC(=O)C(N)c1ccccc1 + [H]  95.1
methyl          CCNC(=O)C(N)c1ccccc1           C[CH]NC(=O)C(N)c1ccccc1 + [H]           92.7
phenyl          NC(C(=O)NCc1ccccc1)c1ccccc1    NC(C(=O)N[CH]c1ccccc1)c1ccccc1 + [H]    81.8
dimethylamino   CN(C)CNC(=O)C(N)c1ccccc1       CN(C)[CH]NC(=O)C(N)c1ccccc1 + [H]       92.7

substituent    molecule                    product                                bond dissociation enthalpy (kcal/mol)
formyl         CC(C=O)CCS(C)(=O)=O         [CH2]C(C)C=O + [CH2]S(C)(=O)=O         94.0
methylthio     CSC(C)CCS(C)(=O)=O          [CH2]C(C)SC + [CH2]S(C)(=O)=O          92.4
hydroperoxy    CC(CCS(C)(=O)=O)OO          [CH2]C(C)OO + [CH2]S(C)(=O)=O          97.2
hydroxymethyl  CC(CO)CCS(C)(=O)=O          [CH2]C(C)CO + [CH2]S(C)(=O)=O          94.3
amino          CC(N)CCS(C)(=O)=O           [CH2]C(C)N + [CH2]S(C)(=O)=O           94.8
hydroxy        CC(O)CCS(C)(=O)=O           [CH2]C(C)O + [CH2]S(C)(=O)=O           95.3
tert-butyl     CC(CCS(C)(=O)=O)C(C)(C)C    [CH2]C(C)C(C)(C)C + [CH2]S(C)(=O)=O    91.7
acetamido      CC(=O)NC(C)CCS(C)(=O)=O     [CH2]C(C)NC(C)=O + [CH2]S(C)(=O)=O     95.1
aminomethyl    CC(CN)CCS(C)(=O)=O          [CH2]C(C)CN + [CH2]S(C)(=O)=O          93.9
phosphonooxy   CC(CCS(C)(=O)=O)OP(=O)(O)O  [CH2]C(C)OP(=O)(O)O + [CH2]S(C)(=O)=O  98.9
methoxy        COC(C)CCS(C)(=O)=O          [CH2]C(C)OC + [CH2]S(C)(=O)=O          95.3
acetyl         CC(=O)C(C)CCS(C)(=O)=O      [CH2]C(C)C(C)=O + [CH2]S(C)(=O)=O      96.1